Computed vibrations (isolated molecules, harmonic)

O[C@H]1C[C@H](N[C@H]2CCC[C@H]3SCC[C@@H]4CCO[C@]432)[C@@H](Cl)CCN1, C17H29ClN2O2S:

Vibrational wavenumbers, cm⁻¹: 18, 41, 55, 71, 87, 99, 116, 140, 150, 163, 182, 187, 215, 220, 232, 258, 273, 282, 304, 324, 328, 347, 357, 388, 400, 408, 446, 452, 466, 475, 512, 541, 575, 588, 608, 635, 668, 676, 717, 740, 749, 762, 769, 782, 805, 815, 850, 870, 879, 887, 906, 928, 942, 956, 962, 968, 980, 991, 998, 1002, 1010, 1028, 1044, 1056, 1059, 1096, 1098, 1111, 1121, 1143, 1156, 1159, 1166, 1172, 1180, 1188, 1196, 1215, 1219, 1234, 1242, 1246, 1260, 1266, 1269, 1273, 1279, 1288, 1293, 1313, 1315, 1328, 1330, 1336, 1347, 1356, 1362, 1371, 1375, 1376, 1382, 1385, 1396, 1402, 1404, 1406, 1423, 1453, 1457, 1472, 1474, 1482, 1488, 1494, 1498, 1504, 1506, 1508, 1515, 1520, 1521, 2976, 3000, 3012, 3020, 3030, 3033, 3035, 3037, 3039, 3041, 3051, 3054, 3058, 3059, 3073, 3074, 3081, 3085, 3091, 3094, 3098, 3100, 3107, 3113, 3117, 3154, 3516, 3560, 3823
Zero-point energy: 288.3 kcal/mol
Entropy at 298.15 K (vibrations below 60 cm^-1 counted as 60): 632.1 J/(mol K)
Rotational constants (GHz): 0.377, 0.142, 0.139

O[C@H]1C[C@H](N[C@@H]2CCC[C@H]3SCC[C@H]4CCO[C@@]423)[C@H](Cl)CCN1, C17H29ClN2O2S:

Vibrational wavenumbers, cm⁻¹: 16, 29, 37, 52, 62, 80, 121, 125, 150, 156, 172, 198, 232, 242, 255, 268, 287, 297, 323, 330, 338, 352, 357, 385, 386, 413, 422, 449, 468, 507, 521, 535, 560, 587, 601, 630, 675, 704, 706, 731, 765, 773, 810, 822, 839, 841, 853, 873, 878, 884, 917, 934, 941, 956, 968, 971, 982, 999, 1011, 1033, 1041, 1048, 1062, 1071, 1077, 1086, 1100, 1107, 1113, 1130, 1136, 1144, 1156, 1164, 1181, 1184, 1189, 1201, 1209, 1220, 1230, 1240, 1250, 1256, 1269, 1283, 1290, 1293, 1305, 1307, 1316, 1331, 1337, 1340, 1344, 1358, 1365, 1372, 1373, 1382, 1384, 1392, 1394, 1398, 1400, 1405, 1407, 1427, 1435, 1471, 1471, 1474, 1482, 1483, 1486, 1495, 1499, 1504, 1509, 1512, 1538, 2980, 3012, 3017, 3019, 3024, 3030, 3030, 3031, 3034, 3039, 3041, 3045, 3047, 3060, 3066, 3075, 3078, 3083, 3085, 3088, 3090, 3093, 3098, 3104, 3106, 3110, 3505, 3524, 3814
Zero-point energy: 288.1 kcal/mol
Entropy at 298.15 K (vibrations below 60 cm^-1 counted as 60): 635.2 J/(mol K)
Rotational constants (GHz): 0.375, 0.133, 0.132